# Enthalpies of homolysis (computed, gas phase, 298.15 K, some bonds left out, ±2 kJ/mol)

## COC(CNC(C)=O)(OC)P(C)C

bond  radicals formed                   enthalpy of homolysis (kJ/mol)
C-P   CO[C](CNC(C)=O)OC + C[P]C         269
C-P   COC(CNC(C)=O)(OC)[P]C + [CH3]     307
C-C   CO[C](OC)P(C)C + [CH2]NC(C)=O     323
C-O   C[O] + CO[C](CNC(C)=O)P(C)C       351
C-C   COC(CN[C]=O)(OC)P(C)C + [CH3]     373
C-H   COC([CH]NC(C)=O)(OC)P(C)C + [H]   376
C-N   [CH2]C(OC)(OC)P(C)C + CC([NH])=O  399
C-H   [CH2]OC(CNC(C)=O)(OC)P(C)C + [H]  402
C-N   COC(C[NH])(OC)P(C)C + C[C]=O      408
C-H   [CH2]P(C)C(CNC(C)=O)(OC)OC + [H]  416
C-H   [CH2]C(=O)NCC(OC)(OC)P(C)C + [H]  417
N-H   COC(C[N]C(C)=O)(OC)P(C)C + [H]    459

## COC(CNC(C)=O)OC

bond  radicals formed            enthalpy of homolysis (kJ/mol)
C-O   [CH3] + COC([O])CNC(C)=O   344
C-C   CO[CH]OC + [CH2]NC(C)=O    349
C-C   COC(CN[C]=O)OC + [CH3]     373
C-O   C[O] + CO[CH]CNC(C)=O      374
C-H   COC([CH]NC(C)=O)OC + [H]   389
C-H   CO[C](CNC(C)=O)OC + [H]    398
C-H   [CH2]OC(CNC(C)=O)OC + [H]  404
C-N   [CH2]C(OC)OC + CC([NH])=O  408
C-N   COC(C[NH])OC + C[C]=O      408
C-H   [CH2]C(=O)NCC(OC)OC + [H]  414
N-H   COC(C[N]C(C)=O)OC + [H]    454

## COC(CO)(CC(N)=O)OC

bond  radicals formed               enthalpy of homolysis (kJ/mol)
C-O   [CH3] + COC([O])(CO)CC(N)=O   339
C-C   CO[C](CC(N)=O)OC + [CH2]O     355
C-C   CO[C](CO)OC + [CH2]C(N)=O     362
C-C   [CH2]C(CO)(OC)OC + N[C]=O     378
C-O   C[O] + CO[C](CO)CC(N)=O       381
C-H   COC([CH]O)(CC(N)=O)OC + [H]   402
C-H   [CH2]OC(CO)(CC(N)=O)OC + [H]  403
C-O   [CH2]C(CC(N)=O)(OC)OC + [OH]  406
C-H   COC([CH]C(N)=O)(CO)OC + [H]   414
C-N   COC(CO)(C[C]=O)OC + [NH2]     428
O-H   COC(C[O])(CC(N)=O)OC + [H]    451
N-H   COC(CO)(CC([NH])=O)OC + [H]   479

## COC(CO)(CS)OC

bond  radicals formed          enthalpy of homolysis (kJ/mol)
C-S   [CH2]C(CO)(OC)OC + [SH]  317
C-O   [CH3] + COC([O])(CO)CS   338
C-C   CO[C](CO)OC + [CH2]S     340
C-C   CO[C](CS)OC + [CH2]O     348
C-O   C[O] + CO[C](CO)CS       358
S-H   COC(CO)(C[S])OC + [H]    363
C-H   COC([CH]S)(CO)OC + [H]   391
C-H   COC([CH]O)(CS)OC + [H]   394
C-O   [CH2]C(CS)(OC)OC + [OH]  401
C-H   [CH2]OC(CO)(CS)OC + [H]  405
O-H   COC(C[O])(CS)OC + [H]    441

## COC(CO)(Cc1ccc([N+](=O)[O-])cc1)OC

bond  radicals formed                               enthalpy of homolysis (kJ/mol)
C-C   CO[C](CO)OC + [CH2]c1ccc([N+](=O)[O-])cc1     319
C-O   [CH3] + COC([O])(CO)Cc1ccc([N+](=O)[O-])cc1   342
C-C   CO[C](Cc1ccc([N+](=O)[O-])cc1)OC + [CH2]O     358
C-O   C[O] + CO[C](CO)Cc1ccc([N+](=O)[O-])cc1       380
C-H   COC([CH]c1ccc([N+](=O)[O-])cc1)(CO)OC + [H]   382
C-H   COC([CH]O)(Cc1ccc([N+](=O)[O-])cc1)OC + [H]   396
C-O   [CH2]C(Cc1ccc([N+](=O)[O-])cc1)(OC)OC + [OH]  403
C-H   [CH2]OC(CO)(Cc1ccc([N+](=O)[O-])cc1)OC + [H]  404
C-C   [CH2]C(CO)(OC)OC + O=[N+]([O-])c1cc[c]cc1     444
O-H   COC(C[O])(Cc1ccc([N+](=O)[O-])cc1)OC + [H]    449
C-H   COC(CO)(Cc1[c]cc([N+](=O)[O-])cc1)OC + [H]    478
C-H   COC(CO)(Cc1c[c]c([N+](=O)[O-])cc1)OC + [H]    483

## COC(CO)(OC)P(C)C

bond  radicals formed             enthalpy of homolysis (kJ/mol)
C-P   CO[C](CO)OC + C[P]C         271
C-P   COC(CO)(OC)[P]C + [CH3]     310
C-C   CO[C](OC)P(C)C + [CH2]O     331
C-O   C[O] + CO[C](CO)P(C)C       344
C-O   [CH2]C(OC)(OC)P(C)C + [OH]  388
C-H   COC([CH]O)(OC)P(C)C + [H]   389
C-H   [CH2]P(C)C(CO)(OC)OC + [H]  405
C-H   [CH2]OC(CO)(OC)P(C)C + [H]  406
O-H   COC(C[O])(OC)P(C)C + [H]    441